Enthalpies of isomers, calculated (isolated molecules, 298.15 K, from a machine-learned potential, ±0.2 kcal/mol)

C6H12N2O3S

isomer,ΔH relative to the lowest isomer listed (kcal/mol)
NS(=O)(=O)[C@H]1CC[C@H]2NCO[C@@H]21,15.9
NS(=O)(=O)[C@H]1CC[C@@H]2NCO[C@@H]12,15.1
NS(=O)(=O)[C@H]1CC[C@H]2NCO[C@H]21,0.0
NS(=O)(=O)[C@H]1CC[C@@H]2NCO[C@H]12,0.7

C10H10O2

isomer,ΔH relative to the lowest isomer listed (kcal/mol)
CC(=O)/C=C(/O)c1ccccc1,13.7
CC(=O)/C=C(\O)c1ccccc1,0.0

C12H21F4NO2S2

isomer,ΔH relative to the lowest isomer listed (kcal/mol)
CC(C)[C@H]1CCCC[C@](S)(S(=O)(=O)N(C(F)F)C(F)F)C1,0.0
CC(C)[C@H]1CCCC[C@@](S)(S(=O)(=O)N(C(F)F)C(F)F)C1,1.0